## Computed geometry (gas phase, Å, at the energy minimum)

### CSC[C@@H]1OCNC[C@@H]1CCO, C8H17NO2S

Rotational constants (GHz): 1.254, 0.472, 0.394

29
C8H17NO2S
H -1.082 0.703 1.094
H 0.989 -0.373 1.400
C 1.695 -0.376 -0.609
C -2.918 2.511 0.004
H 0.837 1.880 -1.737
S -2.177 1.998 -1.553
H 0.168 -3.933 0.782
H -3.558 3.360 -0.222
H 2.793 1.098 0.259
H 1.733 2.952 -0.642
H -3.530 1.715 0.425
H 1.608 -3.109 0.174
C 0.737 -3.001 0.826
H -1.030 -1.829 0.992
C -1.316 0.505 -1.021
H -0.474 -2.080 -0.657
O 0.274 1.900 0.249
O 1.146 -2.728 2.160
H -2.046 -0.280 -0.822
N 2.299 0.955 -0.613
H 1.664 -3.468 2.478
C -0.428 0.667 0.221
C 1.289 1.967 -0.745
C -0.139 -1.856 0.360
H 2.474 -1.109 -0.404
H -2.150 2.816 0.711
H 1.327 -0.578 -1.620
C 0.557 -0.499 0.405
H -0.742 0.194 -1.895

### CSC[C@@H]1c2snnc2N[C@@H](C#Cc2nncs2)[C@H]1NOC(N)=O, C12H13N7O2S3

Rotational constants (GHz): 0.238, 0.149, 0.119

37
C12H13N7O2S3
H -1.197 3.254 3.993
H -1.687 1.859 1.154
N 3.883 1.602 0.058
C -2.603 -0.568 -0.331
H -1.946 -2.451 -0.846
H -0.038 0.038 0.598
C 0.940 0.937 -1.940
N -0.159 -5.053 -1.257
N 2.220 1.576 -1.656
S 2.196 -4.251 -1.814
C -1.602 2.245 4.016
C 1.687 1.278 0.709
H -0.300 2.917 1.548
N -0.251 -3.698 -1.348
H 2.968 1.287 -2.270
S -0.537 1.110 3.113
H 0.003 2.605 -1.026
C -0.100 1.519 -0.947
O -3.208 0.159 0.407
H -1.641 1.900 5.046
C 0.209 1.100 0.498
H 1.313 -6.524 -1.442
C 1.050 -5.480 -1.475
C 2.584 1.471 -0.313
N 4.044 1.526 1.340
N -1.496 1.261 -1.261
H -3.178 -2.351 0.360
H -2.604 2.232 3.594
H 0.637 1.225 -2.948
C -0.650 1.884 1.485
C 1.009 -0.529 -1.867
C 1.040 -1.733 -1.778
C 0.900 -3.133 -1.635
O -1.718 -0.147 -1.307
H -1.693 1.554 -2.212
S 2.598 1.294 2.143
N -2.672 -1.916 -0.388

### CSCC[C@@H](C)c1ccc[nH]1, C9H15NS

Rotational constants (GHz): 1.497, 0.653, 0.517

26
C9H15NS
C -2.323 1.702 -1.868
H -0.318 2.121 1.932
C 2.038 -2.759 0.634
C -0.532 1.067 2.115
H 1.933 -3.841 0.620
C 1.675 -0.383 -0.752
N -1.524 -0.255 -1.215
H 2.752 -0.288 -0.897
H -2.843 2.459 -2.429
H -2.681 -0.183 -3.007
H 1.184 0.068 -1.615
H 1.516 1.385 0.413
H 0.088 0.741 2.950
H -1.261 -1.226 -1.201
H -1.578 0.981 2.404
H 1.566 -2.370 1.534
C -1.593 1.884 -0.660
H -0.468 -0.810 1.090
C -2.260 0.369 -2.187
H -1.454 2.808 -0.127
C 1.253 0.330 0.526
S 1.241 -2.137 -0.855
C -0.238 0.237 0.870
H 3.097 -2.506 0.633
C -1.105 0.653 -0.278
H 1.835 -0.047 1.371

### CSCC[C@@]1(Br)C[C@](C#CSC2CCC2)(CCO[C@H](Cl)CC=O)O1, C17H24BrClO3S2

Rotational constants (GHz): 0.171, 0.142, 0.103

48
C17H24BrClO3S2
C 1.270 1.264 2.156
H 1.387 0.412 2.827
C -0.903 1.121 -1.219
H 0.448 -2.986 -3.419
C 2.109 -0.818 -2.427
C -0.482 0.909 -2.336
C -3.522 -0.002 -0.232
H 1.611 2.155 2.684
O -3.182 -1.109 0.607
H -1.642 -1.414 2.847
C 2.084 1.017 0.891
H 1.489 -1.102 -4.563
C -1.013 -2.091 2.252
S 0.106 0.623 -3.889
H -1.023 -3.591 0.738
C 1.079 -0.876 -3.580
H -1.389 3.248 1.327
H 0.820 -1.535 -0.769
C -2.251 -1.968 0.078
Cl -3.001 -3.011 -1.224
H 0.079 3.012 0.334
H -0.705 -1.876 -2.675
C 1.307 -1.906 -1.669
H 3.734 2.978 2.431
C -1.379 1.352 0.141
H 2.183 0.145 -1.928
H 3.933 3.251 0.681
H 5.300 2.703 1.663
C -1.718 -2.873 1.166
H 1.868 -2.801 -1.415
H -3.227 -0.213 -1.262
C -0.709 2.520 0.898
S 3.857 0.898 1.193
H -1.454 -1.442 -0.446
O 0.170 -2.200 2.473
Br -1.156 1.534 3.595
H -3.157 1.445 1.312
H 1.914 1.786 0.136
H 3.104 -1.130 -2.735
H 1.796 0.062 0.456
C 0.350 -2.047 -2.879
H -4.606 0.087 -0.203
H -3.308 2.115 -0.317
C -2.894 1.287 0.265
H -2.568 -3.402 1.604
O -0.728 0.402 1.051
C 4.224 2.629 1.525
C -0.201 1.438 1.854

### CSCC[C@@]12NCCC[C@@]1(OCC1CCCC1)NCN2CO, C16H31N3O2S

Rotational constants (GHz): 0.579, 0.131, 0.127

53
C16H31N3O2S
C 3.580 -1.483 0.632
C -0.056 -2.392 1.212
H -2.126 1.895 1.079
N 0.326 -1.087 -2.048
H 3.661 -0.833 1.504
H 3.116 -2.420 0.939
C -5.184 2.056 -0.295
H -0.496 -3.372 1.036
H -1.064 -2.369 -1.043
H 0.372 -3.170 -1.731
H 5.971 -1.812 2.287
C -3.144 1.578 0.851
H 3.196 0.128 -0.724
C 1.696 1.440 0.981
H 1.933 1.165 -1.981
H -1.719 1.741 -1.483
H 1.671 3.065 -0.433
O -0.866 0.178 -0.418
C -1.920 0.700 -1.197
H -0.347 -0.942 -2.788
C 0.015 -2.271 -1.228
C 0.967 1.317 -1.507
N 1.189 0.074 1.222
H -0.874 -1.676 1.381
C 1.079 2.171 -0.230
C -4.408 1.105 -1.208
H 0.198 0.171 1.424
C 0.397 -0.023 -1.096
C 5.961 -2.531 1.471
H 5.410 -3.420 1.771
H 1.499 2.021 1.882
H 2.755 -1.446 -1.352
H -2.050 0.120 -2.120
S 5.237 -1.808 -0.009
H -3.524 1.059 1.731
H -5.820 2.748 -0.845
C 2.748 -0.827 -0.456
H -5.008 0.271 -1.568
C -4.076 2.740 0.501
H -4.060 1.655 -2.087
C -3.191 0.638 -0.376
H -4.435 3.276 1.378
H 2.779 1.385 0.877
H 6.984 -2.810 1.231
O 0.747 -2.503 2.355
N 0.727 -2.052 0.038
H -5.821 1.485 0.384
C 1.279 -0.684 -0.023
H -3.319 -0.395 -0.053
H 1.166 -1.640 2.467
H 0.332 1.817 -2.240
H 0.078 2.508 0.044
H -3.560 3.460 -0.139